Conformers of C=C(C)[C@H](O)C(=O)CCF (calculated, gas phase, atoms numbered as in the SMILES, hydrogens last, from a machine-learned potential, ±0.004 eV)

| conformer | shape | ΔE (eV) |
| --- | --- | --- |
| 1 | C1-C2-C4-O5 -122°; C2-C4-O5-H17 -119°; C2-C4-C6-O7 118°; C4-C6-C8-C9 143°; C6-C8-C9-F10 -68°; hydrogen bond O5-H···O7 1.99 Å | 0.000 |
| 2 | C1-C2-C4-O5 -128°; C2-C4-O5-H17 -126°; C2-C4-C6-O7 123°; C4-C6-C8-C9 -149°; C6-C8-C9-F10 70°; hydrogen bond O5-H···O7 1.99 Å | 0.007 |
| 3 | C1-C2-C4-O5 -125°; C2-C4-O5-H17 -126°; C2-C4-C6-O7 124°; C4-C6-C8-C9 -174°; C6-C8-C9-F10 -180°; hydrogen bond O5-H···O7 1.98 Å | 0.012 |
| 4 | C1-C2-C4-O5 -122°; C2-C4-O5-H17 -122°; C2-C4-C6-O7 120°; C4-C6-C8-C9 -49°; C6-C8-C9-F10 -54°; hydrogen bond O5-H···O7 1.97 Å | 0.049 |
| 5 | C1-C2-C4-O5 -127°; C2-C4-O5-H17 -125°; C2-C4-C6-O7 124°; C4-C6-C8-C9 90°; C6-C8-C9-F10 56°; hydrogen bond O5-H···O7 1.96 Å | 0.079 |